Calculated conformers (gas phase, atoms numbered as in the SMILES, hydrogens last, from a machine-learned potential, ±0.4 kJ/mol)

**S[C@H]1C[C@@H]1/C=C\CCl**

| conformer | shape | relative energy (kJ/mol) |
| --- | --- | --- |
| 1 | H9-S1-C2-C3 81°; C3-C4-C5-C6 -118°; C5-C6-C7-Cl8 109° | 0.0 |
| 2 | H9-S1-C2-C3 -153°; C3-C4-C5-C6 -143°; C5-C6-C7-Cl8 100° | 1.4 |
| 3 | H9-S1-C2-C3 77°; C3-C4-C5-C6 -150°; C5-C6-C7-Cl8 -113° | 4.7 |
| 4 | H9-S1-C2-C3 -143°; C3-C4-C5-C6 71°; C5-C6-C7-Cl8 113° | 5.9 |
| 5 | H9-S1-C2-C3 73°; C3-C4-C5-C6 68°; C5-C6-C7-Cl8 112° | 6.0 |

**C#C/N=C/C=C\N**

| conformer | shape | relative energy (kJ/mol) |
| --- | --- | --- |
| 1 | N3-C4-C5-C6 0°; C5-C6-N7-H12 179°; hydrogen bond N7-H···N3 1.97 Å | 0.0 |
| 2 | N3-C4-C5-C6 -180°; C5-C6-N7-H12 162° | 26.9 |

**C#C/N=C\C=C/N**

| conformer | shape | relative energy (kJ/mol) |
| --- | --- | --- |
| 1 | N3-C4-C5-C6 180°; C5-C6-N7-H12 -163° | 0.0 |
| 2 | N3-C4-C5-C6 -31°; C5-C6-N7-H12 173° | 3.3 |

**C=C[C@H](F)OC(=O)CS**

| conformer | shape | relative energy (kJ/mol) |
| --- | --- | --- |
| 1 | C1-C2-C3-F4 -120°; C2-C3-O5-C6 -155°; C3-O5-C6-O7 1°; O5-C6-C8-S9 -71°; C6-C8-S9-H16 66° | 0.0 |
| 2 | C1-C2-C3-F4 -118°; C2-C3-O5-C6 -160°; C3-O5-C6-O7 5°; O5-C6-C8-S9 -156°; C6-C8-S9-H16 -42° | 0.6 |
| 3 | C1-C2-C3-F4 -5°; C2-C3-O5-C6 -160°; C3-O5-C6-O7 5°; O5-C6-C8-S9 -157°; C6-C8-S9-H16 -42° | 1.9 |
| 4 | C1-C2-C3-F4 132°; C2-C3-O5-C6 -155°; C3-O5-C6-O7 2°; O5-C6-C8-S9 -69°; C6-C8-S9-H16 71° | 3.0 |
| 5 | C1-C2-C3-F4 130°; C2-C3-O5-C6 -159°; C3-O5-C6-O7 4°; O5-C6-C8-S9 -158°; C6-C8-S9-H16 -42° | 3.3 |

**O=[N+]([O-])[C@H](CCc1cccnc1)c1ccncc1Cl**

| conformer | shape | relative energy (kJ/mol) |
| --- | --- | --- |
| 1 | O1-N2-C4-C5 -138°; N2-C4-C5-C6 63°; C4-C5-C6-C7 60°; C5-C6-C7-C8 -100°; N2-C4-C13-C14 29° | 0.0 |
| 2 | O1-N2-C4-C5 -141°; N2-C4-C5-C6 63°; C4-C5-C6-C7 61°; C5-C6-C7-C8 72°; N2-C4-C13-C14 28° | 1.8 |
| 3 | O1-N2-C4-C5 -142°; N2-C4-C5-C6 63°; C4-C5-C6-C7 179°; C5-C6-C7-C8 -86°; N2-C4-C13-C14 31° | 5.6 |
| 4 | O1-N2-C4-C5 -141°; N2-C4-C5-C6 163°; C4-C5-C6-C7 65°; C5-C6-C7-C8 55°; N2-C4-C13-C14 61° | 6.5 |

**O=CCC(Br)Br**

| conformer | shape | relative energy (kJ/mol) |
| --- | --- | --- |
| 1 | O1-C2-C3-C4 -14°; C2-C3-C4-Br5 165° | 0.0 |
| 2 | O1-C2-C3-C4 -163°; C2-C3-C4-Br5 -65° | 3.1 |
| 3 | O1-C2-C3-C4 147°; C2-C3-C4-Br5 176° | 4.1 |
| 4 | O1-C2-C3-C4 0°; C2-C3-C4-Br5 63° | 10.2 |